Electron affinities of radicals, calculated (isolated molecules, 298.15 K, ±0.5 kcal/mol)

radical: anion | electron affinity (kcal/mol)
[CH2]C(=O)n1ccnn1: [CH2-]C(=O)n1ccnn1 | 60.6